# Conformers, calculated (gas phase, atoms numbered as in the SMILES, hydrogens last, from a machine-learned potential, ±0.4 kJ/mol)

## CC(=O)[C@H]1CO[C@H](C2CC2)C1

| conformer | shape | relative energy (kJ/mol) |
| --- | --- | --- |
| 1 | C1-C2-C4-C5 75°; O6-C7-C8-C9 154° | 0.00 |
| 2 | C1-C2-C4-C5 156°; O6-C7-C8-C9 84° | 1.29 |
| 3 | C1-C2-C4-C5 61°; O6-C7-C8-C9 -36° | 2.18 |
| 4 | C1-C2-C4-C5 -175°; O6-C7-C8-C9 36° | 4.85 |
| 5 | C1-C2-C4-C5 -59°; O6-C7-C8-C9 36° | 5.29 |

## CC(=O)[C@H]1CO[C@@H](C2CC2)C1

| conformer | shape | relative energy (kJ/mol) |
| --- | --- | --- |
| 1 | C1-C2-C4-C5 -60°; O6-C7-C8-C9 -83° | 0.00 |
| 2 | C1-C2-C4-C5 -59°; O6-C7-C8-C9 38° | 0.63 |
| 3 | C1-C2-C4-C5 -174°; O6-C7-C8-C9 -31° | 2.62 |
| 4 | C1-C2-C4-C5 67°; O6-C7-C8-C9 -83° | 2.81 |

## CC(=O)[C@H]1CO[C@@H](C=O)C1

| conformer | shape | relative energy (kJ/mol) |
| --- | --- | --- |
| 1 | C1-C2-C4-C5 87°; O6-C7-C8-O9 -176° | 0.00 |
| 2 | C1-C2-C4-C5 -175°; O6-C7-C8-O9 154° | 0.97 |
| 3 | C1-C2-C4-C5 72°; O6-C7-C8-O9 2° | 4.78 |
| 4 | C1-C2-C4-C5 68°; O6-C7-C8-O9 -146° | 5.49 |
| 5 | C1-C2-C4-C5 -61°; O6-C7-C8-O9 152° | 6.49 |

## CC(=O)[C@H]1CO[C@H](C=[N+]=[N-])C1

| conformer | shape | relative energy (kJ/mol) |
| --- | --- | --- |
| 1 | C1-C2-C4-C5 78°; O6-C7-C8-N9 -104° | 0.00 |
| 2 | C1-C2-C4-C5 153°; O6-C7-C8-N9 99° | 1.73 |
| 3 | C1-C2-C4-C5 72°; O6-C7-C8-N9 88° | 2.25 |
| 4 | C1-C2-C4-C5 -60°; O6-C7-C8-N9 -102° | 2.92 |
| 5 | C1-C2-C4-C5 180°; O6-C7-C8-N9 -99° | 5.95 |